**Calculated bond dissociation enthalpies of CC(Br)(C(=O)Nc1nn[nH]n1)C(Cl)CN (isolated molecules, 298.15 K, some bonds left out, from a machine-learned potential, ±0.6 kcal/mol)**

| bond | radicals formed | bond dissociation enthalpy (kcal/mol) |
| --- | --- | --- |
| C-N | CC(Br)(C([NH])=O)C(Cl)CN + [c]1nn[nH]n1 | 118.5 |
| N-H | CC(Br)(C(=O)Nc1nn[nH]n1)C(Cl)C[NH] + hydrogen atom, [H] | 101.9 |
| N-H | CC(Br)(C(=O)[N]c1nn[nH]n1)C(Cl)CN + hydrogen atom, [H] | 101.3 |
| C-H | [CH2]C(Br)(C(=O)Nc1nn[nH]n1)C(Cl)CN + hydrogen atom, [H] | 100.6 |
| N-H | CC(Br)(C(=O)NC1=N[N]N=N1)C(Cl)CN + hydrogen atom, [H] | 98.3 |
| C-H | CC(Br)([C](Cl)CN)C(=O)Nc1nn[nH]n1 + hydrogen atom, [H] | 93.8 |
| C-N | [CH2]C(Cl)C(C)(Br)C(=O)Nc1nn[nH]n1 + amino radical, [NH2] | 86.1 |
| C-N | CC(Br)([C]=O)C(Cl)CN + [NH]c1nn[nH]n1 | 85.5 |
| C-C | methyl radical, [CH3] + NCC(Cl)[C](Br)C(=O)Nc1nn[nH]n1 | 82.2 |
| C-C | C[C](Br)C(Cl)CN + O=[C]Nc1nn[nH]n1 | 79.7 |
| C-C | CC(Br)([CH]Cl)C(=O)Nc1nn[nH]n1 + [CH2]N | 78.7 |
| C-Cl | CC(Br)([CH]CN)C(=O)Nc1nn[nH]n1 + chlorine atom, [Cl] | 77.6 |
| C-C | C[C](Br)C(=O)Nc1nn[nH]n1 + NC[CH]Cl | 76.6 |
| C-Br | C[C](C(=O)Nc1nn[nH]n1)C(Cl)CN + bromine atom, [Br] | 61.5 |